# Isomers, calculated (gas phase, 298.15 K)

## C11H10FNO3 (±0.011 eV)

isomer                             ΔH relative to the lowest isomer listed (eV)
O=C(C[C@@H]1CO1)O/N=C\c1ccc(F)cc1  0.084
O=C(C[C@@H]1CO1)O/N=C/c1ccc(F)cc1  0.000

## C10H12O2 (±0.01 eV)

isomer                 ΔH relative to the lowest isomer listed (eV)
OC/C=C(\c1ccco1)C1CC1  0.000
OC/C=C(/c1ccco1)C1CC1  0.023

## C8H8N4O3S (±0.03 eV)

isomer                            ΔH relative to the lowest isomer listed (eV)
NS(=O)(=O)c1cccc2ncc(NO)nc12      0.065
CS(=O)(=O)c1c[nH]cc1/C=C/c1nnno1  1.333
COc1cc2nc(S(N)(=O)=O)ccc2nn1      0.000
COc1nnccc1[C@@H](O)Sc1nnco1       0.888
Nc1ccc(NS(=O)(=O)c2cnon2)cc1      1.304